Computed forces (±0.009 eV/Å), one bond to hydrogen stretched or pressed. Atoms in the order of the SMILES, hydrogens last

molecule                  bond     relaxed length (Å)  length (Å)  force on H, away from its neighbour (eV/Å)  energy above the relaxed shape (eV)
O=C(OCc1ccco1)OCC1CC1     C12–H22  1.080               1.404       -4.662                                      1.021
CC(=O)CCC(=S)CN           C5–H15   1.094               1.423       -4.298                                      0.963
CC(=O)O/N=C/c1ccc(F)cc1   C13–H21  1.082               1.298       -4.169                                      0.552
N#C[C@@H]1C[C@@H]1[SiH3]  Si6–H11  1.474               1.769       -2.903                                      0.530